# Electron affinities of radicals, calculated (isolated molecules, 298.15 K, ±0.5 kcal/mol)

radical: anion, electron affinity (kcal/mol)
CCOC(=O)NC[NH]: CCOC(=O)NC[NH-], 32.3
CC(C)[C](C=O)CS: CC(C)[C-](C=O)CS, 47.4
CC(C)C(C=O)C[S]: CC(C)C(C=O)C[S-], 56.0
NC[SiH2]OCC[O]: NC[SiH2]OCC[O-], 59.3
CCOC(=O)[N]CN: CCOC(=O)[N-]CN, 64.6
[O]C(=S)CCO: [O-]C(=S)CCO, 74.1